**Computed conformers (gas phase, atoms numbered as in the SMILES, hydrogens last, ±0.1 kcal/mol)**

O=S(=O)(/C=C/n1ncnn1)NC1CCCCC1

| conformer | shape | energy above the lowest (kcal/mol) |
| --- | --- | --- |
| 1 | O1-S2-C4-C5 0°; C4-C5-N6-N7 1°; O1-S2-N11-C12 25°; S2-N11-C12-C13 148°; N11 on C12 equatorial | 0.00 |
| 2 | O1-S2-C4-C5 128°; C4-C5-N6-N7 0°; O1-S2-N11-C12 -147°; S2-N11-C12-C13 166°; N11 on C12 equatorial | 0.32 |
| 3 | O1-S2-C4-C5 0°; C4-C5-N6-N7 -177°; O1-S2-N11-C12 -178°; S2-N11-C12-C13 132°; N11 on C12 equatorial | 1.23 |
| 4 | O1-S2-C4-C5 -107°; C4-C5-N6-N7 -1°; O1-S2-N11-C12 -141°; S2-N11-C12-C13 -78°; N11 on C12 equatorial | 1.49 |
| 5 | O1-S2-C4-C5 129°; C4-C5-N6-N7 1°; O1-S2-N11-C12 -153°; S2-N11-C12-C13 71°; N11 on C12 equatorial | 1.61 |

C/N=C(/CCCO)C(C)(C)C

| conformer | shape | energy above the lowest (kcal/mol) |
| --- | --- | --- |
| 1 | N2-C3-C4-C5 -89°; C3-C4-C5-C6 50°; C4-C5-C6-O7 50°; C5-C6-O7-H21 -71°; N2-C3-C8-C9 -84°; hydrogen bond O7-H···N2 2.02 Å | 0.00 |
| 2 | N2-C3-C4-C5 8°; C3-C4-C5-C6 -85°; C4-C5-C6-O7 62°; C5-C6-O7-H21 8°; N2-C3-C8-C9 163°; hydrogen bond O7-H···N2 1.88 Å | 0.23 |
| 3 | N2-C3-C4-C5 -90°; C3-C4-C5-C6 86°; C4-C5-C6-O7 -66°; C5-C6-O7-H21 55°; N2-C3-C8-C9 177°; hydrogen bond O7-H···N2 1.97 Å | 0.97 |
| 4 | N2-C3-C4-C5 9°; C3-C4-C5-C6 72°; C4-C5-C6-O7 59°; C5-C6-O7-H21 -178°; N2-C3-C8-C9 159° | 2.36 |

C#CC[C@H](O)CC(=O)CC

| conformer | shape | energy above the lowest (kcal/mol) |
| --- | --- | --- |
| 1 | C2-C3-C4-O5 -176°; C3-C4-O5-H15 177°; C3-C4-C6-C7 -180°; C4-C6-C7-O8 -10°; C6-C7-C9-C10 174°; hydrogen bond O5-H···O8 2.06 Å | 0.00 |
| 2 | C2-C3-C4-O5 -176°; C3-C4-O5-H15 178°; C3-C4-C6-C7 -179°; C4-C6-C7-O8 -13°; C6-C7-C9-C10 -87°; hydrogen bond O5-H···O8 2.05 Å | 0.95 |
| 3 | C2-C3-C4-O5 -177°; C3-C4-O5-H15 174°; C3-C4-C6-C7 178°; C4-C6-C7-O8 -2°; C6-C7-C9-C10 102°; hydrogen bond O5-H···O8 2.10 Å | 1.21 |
| 4 | C2-C3-C4-O5 -177°; C3-C4-O5-H15 -72°; C3-C4-C6-C7 62°; C4-C6-C7-O8 22°; C6-C7-C9-C10 -54°; hydrogen bond O5-H···O8 2.02 Å | 1.78 |
| 5 | C2-C3-C4-O5 61°; C3-C4-O5-H15 -53°; C3-C4-C6-C7 -68°; C4-C6-C7-O8 -6°; C6-C7-C9-C10 180° | 1.94 |